# Molecules in contact, computed (gas phase, best geometry found, against the relaxed molecules far apart, ±0.004 eV)

pair	energy gained on contact (eV)	closest contact
CP(C)CO[SiH3] with c1ccoc1	0.167	H···O 2.50 Å
C/C=C/P with CCO	0.181	C···H 2.40 Å
O=CC[N+](=O)[O-] with N#Cc1ccccc1	0.327	H···N 2.51 Å
C=C(C)[S@@](C)=O with ClC(Cl)Cl	0.331	O···H 2.01 Å

20
C/C=C/P and CCO, energy gained on contact 0.181 eV
C 1.4549 -0.1999 -2.3773
C 1.3608 0.4717 -1.0450
C 1.9498 0.0297 0.0718
P 1.9724 0.8943 1.6696
H 1.8894 0.4729 -3.1175
H 0.4642 -0.4796 -2.7369
H 2.0687 -1.0969 -2.3235
H 0.7664 1.3796 -1.0007
H 2.5519 -0.8731 0.0210
H 1.1982 -0.0351 2.4031
H 0.8846 1.7589 1.4146
C -2.2969 0.5091 0.5623
C -1.8302 -0.7849 1.1976
O -0.9918 -1.5379 0.3368
H -2.9696 1.0473 1.2303
H -2.8189 0.3055 -0.3710
H -1.4473 1.1580 0.3463
H -2.6803 -1.4277 1.4172
H -1.3211 -0.5782 2.1440
H -0.2052 -1.0137 0.1573

22
O=CC[N+](=O)[O-] and N#Cc1ccccc1, energy gained on contact 0.327 eV
O 1.1164 0.9435 2.3039
C 1.1858 -0.1577 2.7802
C 2.1352 -1.2293 2.2920
N 2.9272 -0.7134 1.1507
O 2.3727 -0.6930 0.0633
O 4.0566 -0.3171 1.3835
H 0.5545 -0.4747 3.6227
H 2.8273 -1.5089 3.0820
H 1.5555 -2.0834 1.9501
N -0.8659 -1.7977 1.3487
C -1.0534 -1.0821 0.4572
C -1.2776 -0.1818 -0.6362
C -0.4011 0.8871 -0.8347
C -0.6264 1.7563 -1.8933
C -1.7103 1.5612 -2.7430
C -2.5798 0.4940 -2.5391
C -2.3687 -0.3823 -1.4845
H 0.4391 1.0232 -0.1698
H 0.0474 2.5849 -2.0544
H -1.8781 2.2411 -3.5660
H -3.4208 0.3447 -3.2004
H -3.0356 -1.2145 -1.3129